Conformers of CC(=O)Nc1cc(C(C)=O)c(CN)c(S(N)(=O)=O)c1 (calculated, gas phase, atoms numbered as in the SMILES, hydrogens last, machine-learned potential, ±0.1 kcal/mol)

conformer	shape	energy above the lowest (kcal/mol)
1	C1-C2-N4-C5 177°; C2-N4-C5-C6 178°; C6-C7-C8-C9 34°; C7-C11-C12-N13 -98°; C11-C12-N13-H30 -174°; hydrogen bond N16-H···N13 1.98 Å	0.00
2	C1-C2-N4-C5 -178°; C2-N4-C5-C6 -7°; C6-C7-C8-C9 32°; C7-C11-C12-N13 -89°; C11-C12-N13-H30 61°	1.97
3	C1-C2-N4-C5 -177°; C2-N4-C5-C6 177°; C6-C7-C8-C9 -34°; C7-C11-C12-N13 100°; C11-C12-N13-H30 -69°; hydrogen bond N16-H···N13 2.01 Å	2.31
4	C1-C2-N4-C5 178°; C2-N4-C5-C6 -2°; C6-C7-C8-C9 59°; C7-C11-C12-N13 71°; C11-C12-N13-H30 -170°	3.21
5	C1-C2-N4-C5 177°; C2-N4-C5-C6 -177°; C6-C7-C8-C9 30°; C7-C11-C12-N13 -85°; C11-C12-N13-H30 68°; hydrogen bond N13-H···O10 2.25 Å	4.54